Isomers of C5H7F2NO, calculated (gas phase, 298.15 K, ±0.4 kcal/mol)

| isomer | relative enthalpy (kcal/mol) |
| --- | --- |
| C=CC[C@@H](N=O)C(F)F | 64.7 |
| CC(=O)[C@@H]1N[C@@H]1C(F)F | 21.2 |
| O=C(CCF)/N=C/CF | 16.6 |
| C[C@@H]1NC(=O)[C@H]1C(F)F | 0.0 |